Reaction thermochemistry (calculated, gas phase, 298.15 K, from a machine-learned potential, ±0.6 kcal/mol)

reaction: type; heat of reaction (kcal/mol)
- COC1CCC(N)C1 + ClCl ⇌ COC1CCC(N)(Cl)C1 + Cl: chlorination of a saturated carbon; -37.2
- NCc1cc(Cl)no1 + ClCl ⇌ NC(Cl)c1cc(Cl)no1 + Cl: chlorination of a saturated carbon; -31.0
- NC(N)c1ccccc1 + ClCl ⇌ NC(N)c1ccc(Cl)cc1 + Cl: chlorination of the aromatic ring; -29.5
- C=CCNCC=C + C=CC=C ⇌ C=CCNCC1CC=CCC1: Diels-Alder reaction with 1,3-butadiene; -39.6